Reaction enthalpies from bond strengths, calculated (gas phase, 298.15 K, bond dissociation enthalpies in kcal/mol, machine-learned potential, ±0.5 kcal/mol)

CC(C)(C)COc1cccc(F)c1 + hydrogen sulfide (S) -> Fc1cccc(OCS)c1 + isobutane (CC(C)C)
Broken: C-C in CC(C)(C)COc1cccc(F)c1 86.7, S-H in hydrogen sulfide (S) 90.9
Formed: C-S in Fc1cccc(OCS)c1 72.2, C-H in isobutane (CC(C)C) 96.8
ΔH = 177.6 - 169.0 = 8.6 kcal/mol

OCc1cnc(Br)nc1 + hydrogen ([H][H]) -> Cc1cnc(Br)nc1 + water (O)
Broken: C-O in OCc1cnc(Br)nc1 81.1, H-H in hydrogen ([H][H]) 104.1
Formed: C-H in Cc1cnc(Br)nc1 90.5, O-H in water (O) 118.6
ΔH = 185.2 - 209.1 = -23.9 kcal/mol